Enthalpies of homolysis, calculated (isolated molecules, 298.15 K, some bonds left out, machine-learned potential, ±0.5 kcal/mol):

**OOCC(F)(F)F**

{"bond": "O-O", "radicals_formed": "[OH] + [O]CC(F)(F)F", "enthalpy_of_homolysis_kcal_per_mol": 44.3}
{"bond": "C-O", "radicals_formed": "[O]O + [CH2]C(F)(F)F", "enthalpy_of_homolysis_kcal_per_mol": 68.9}
{"bond": "C-F", "radicals_formed": "OOC[C](F)F + [F]", "enthalpy_of_homolysis_kcal_per_mol": 126.6}
{"bond": "O-H", "radicals_formed": "[O]OCC(F)(F)F + [H]", "enthalpy_of_homolysis_kcal_per_mol": 88.7}

**C=CC(SC=CS)C(C)C**

{"bond": "C-C", "radicals_formed": "[CH]=C + CC(C)[CH]SC=CS", "enthalpy_of_homolysis_kcal_per_mol": 94.1}
{"bond": "C-S", "radicals_formed": "C=C[CH]C(C)C + [S]C=CS", "enthalpy_of_homolysis_kcal_per_mol": 47.7}
{"bond": "C-S", "radicals_formed": "C=CC([S])C(C)C + [CH]=CS", "enthalpy_of_homolysis_kcal_per_mol": 87.6}
{"bond": "C-S", "radicals_formed": "[CH]=CSC(C=C)C(C)C + [SH]", "enthalpy_of_homolysis_kcal_per_mol": 88.0}
{"bond": "C-C", "radicals_formed": "C=C[CH]SC=CS + C[CH]C", "enthalpy_of_homolysis_kcal_per_mol": 70.2}
{"bond": "C-C", "radicals_formed": "C=CC([CH]C)SC=CS + [CH3]", "enthalpy_of_homolysis_kcal_per_mol": 86.8}
{"bond": "C-H", "radicals_formed": "[CH]=CC(SC=CS)C(C)C + [H]", "enthalpy_of_homolysis_kcal_per_mol": 111.4}
{"bond": "C-H", "radicals_formed": "C=[C]C(SC=CS)C(C)C + [H]", "enthalpy_of_homolysis_kcal_per_mol": 109.2}
{"bond": "C-H", "radicals_formed": "C=C[C](SC=CS)C(C)C + [H]", "enthalpy_of_homolysis_kcal_per_mol": 84.8}
{"bond": "C-H", "radicals_formed": "C=CC(S[C]=CS)C(C)C + [H]", "enthalpy_of_homolysis_kcal_per_mol": 102.4}
{"bond": "C-H", "radicals_formed": "C=CC(SC=[C]S)C(C)C + [H]", "enthalpy_of_homolysis_kcal_per_mol": 107.1}
{"bond": "S-H", "radicals_formed": "C=CC(SC=C[S])C(C)C + [H]", "enthalpy_of_homolysis_kcal_per_mol": 76.2}
{"bond": "C-H", "radicals_formed": "C=CC(SC=CS)[C](C)C + [H]", "enthalpy_of_homolysis_kcal_per_mol": 95.7}
{"bond": "C-H", "radicals_formed": "[CH2]C(C)C(C=C)SC=CS + [H]", "enthalpy_of_homolysis_kcal_per_mol": 101.9}

**NC1CCN(S)CC1**

{"bond": "C-N", "radicals_formed": "[NH2] + SN1CC[CH]CC1", "enthalpy_of_homolysis_kcal_per_mol": 86.8}
{"bond": "N-S", "radicals_formed": "NC1CC[N]CC1 + [SH]", "enthalpy_of_homolysis_kcal_per_mol": 63.5}
{"bond": "N-H", "radicals_formed": "[NH]C1CCN(S)CC1 + [H]", "enthalpy_of_homolysis_kcal_per_mol": 101.0}
{"bond": "C-H", "radicals_formed": "N[C]1CCN(S)CC1 + [H]", "enthalpy_of_homolysis_kcal_per_mol": 91.3}
{"bond": "C-H", "radicals_formed": "NC1[CH]CN(S)CC1 + [H]", "enthalpy_of_homolysis_kcal_per_mol": 101.0}
{"bond": "C-H", "radicals_formed": "NC1C[CH]N(S)CC1 + [H]", "enthalpy_of_homolysis_kcal_per_mol": 93.7}
{"bond": "S-H", "radicals_formed": "NC1CCN([S])CC1 + [H]", "enthalpy_of_homolysis_kcal_per_mol": 70.4}

**O=C(Cc1ccc([N+](=O)[O-])cc1)OO[N+](=O)[O-]**

{"bond": "C-C", "radicals_formed": "[CH2]C(=O)OO[N+](=O)[O-] + O=[N+]([O-])c1cc[c]cc1", "enthalpy_of_homolysis_kcal_per_mol": 98.6}
{"bond": "O-O", "radicals_formed": "[O]C(=O)Cc1ccc([N+](=O)[O-])cc1 + [O][N+](=O)[O-]", "enthalpy_of_homolysis_kcal_per_mol": 30.3}
{"bond": "C-H", "radicals_formed": "O=C([CH]c1ccc([N+](=O)[O-])cc1)OO[N+](=O)[O-] + [H]", "enthalpy_of_homolysis_kcal_per_mol": 84.8}
{"bond": "C-H", "radicals_formed": "O=C(Cc1[c]cc([N+](=O)[O-])cc1)OO[N+](=O)[O-] + [H]", "enthalpy_of_homolysis_kcal_per_mol": 113.9}
{"bond": "C-H", "radicals_formed": "O=C(Cc1c[c]c([N+](=O)[O-])cc1)OO[N+](=O)[O-] + [H]", "enthalpy_of_homolysis_kcal_per_mol": 115.8}
{"bond": "C-N", "radicals_formed": "O=C(Cc1cc[c]cc1)OO[N+](=O)[O-] + O=[N+][O-]", "enthalpy_of_homolysis_kcal_per_mol": 73.1}
{"bond": "N-O", "radicals_formed": "[O]OC(=O)Cc1ccc([N+](=O)[O-])cc1 + O=[N+][O-]", "enthalpy_of_homolysis_kcal_per_mol": 29.0}

**Cc1nnc(CCOc2ncc[nH]2)c2cc[nH]c12**

{"bond": "C-C", "radicals_formed": "[CH3] + [c]1nnc(CCOc2ncc[nH]2)c2cc[nH]c12", "enthalpy_of_homolysis_kcal_per_mol": 100.9}
{"bond": "C-C", "radicals_formed": "Cc1nn[c]c2cc[nH]c12 + [CH2]COc1ncc[nH]1", "enthalpy_of_homolysis_kcal_per_mol": 103.9}
{"bond": "C-C", "radicals_formed": "[CH2]c1nnc(C)c2[nH]ccc12 + [CH2]Oc1ncc[nH]1", "enthalpy_of_homolysis_kcal_per_mol": 81.4}
{"bond": "C-O", "radicals_formed": "[CH2]Cc1nnc(C)c2[nH]ccc12 + [O]c1ncc[nH]1", "enthalpy_of_homolysis_kcal_per_mol": 60.4}
{"bond": "C-O", "radicals_formed": "Cc1nnc(CC[O])c2cc[nH]c12 + [c]1ncc[nH]1", "enthalpy_of_homolysis_kcal_per_mol": 111.7}
{"bond": "C-H", "radicals_formed": "[CH2]c1nnc(CCOc2ncc[nH]2)c2cc[nH]c12 + [H]", "enthalpy_of_homolysis_kcal_per_mol": 91.7}
{"bond": "C-H", "radicals_formed": "Cc1nnc([CH]COc2ncc[nH]2)c2cc[nH]c12 + [H]", "enthalpy_of_homolysis_kcal_per_mol": 91.4}
{"bond": "C-H", "radicals_formed": "Cc1nnc(C[CH]Oc2ncc[nH]2)c2cc[nH]c12 + [H]", "enthalpy_of_homolysis_kcal_per_mol": 100.4}
{"bond": "C-H", "radicals_formed": "Cc1nnc(CCOc2n[c]c[nH]2)c2cc[nH]c12 + [H]", "enthalpy_of_homolysis_kcal_per_mol": 117.9}
{"bond": "C-H", "radicals_formed": "Cc1nnc(CCOc2nc[c][nH]2)c2cc[nH]c12 + [H]", "enthalpy_of_homolysis_kcal_per_mol": 120.6}
{"bond": "N-H", "radicals_formed": "Cc1nnc(CCOC2=NC=C[N]2)c2cc[nH]c12 + [H]", "enthalpy_of_homolysis_kcal_per_mol": 87.9}
{"bond": "C-H", "radicals_formed": "Cc1nnc(CCOc2ncc[nH]2)c2[c]c[nH]c12 + [H]", "enthalpy_of_homolysis_kcal_per_mol": 121.4}
{"bond": "C-H", "radicals_formed": "Cc1nnc(CCOc2ncc[nH]2)c2c[c][nH]c12 + [H]", "enthalpy_of_homolysis_kcal_per_mol": 119.3}

**CC#CC=C=CC**

{"bond": "C-C", "radicals_formed": "[CH3] + [C]#CC=C=CC", "enthalpy_of_homolysis_kcal_per_mol": 122.5}
{"bond": "C-C", "radicals_formed": "[C]#CC + [CH]=C=CC", "enthalpy_of_homolysis_kcal_per_mol": 114.4}
{"bond": "C-C", "radicals_formed": "[CH]=C=CC#CC + [CH3]", "enthalpy_of_homolysis_kcal_per_mol": 74.5}
{"bond": "C-H", "radicals_formed": "[CH2]C#CC=C=CC + [H]", "enthalpy_of_homolysis_kcal_per_mol": 87.9}
{"bond": "C-H", "radicals_formed": "CC#C[C]=C=CC + [H]", "enthalpy_of_homolysis_kcal_per_mol": 81.7}
{"bond": "C-H", "radicals_formed": "C[C]=C=CC#CC + [H]", "enthalpy_of_homolysis_kcal_per_mol": 81.8}
{"bond": "C-H", "radicals_formed": "[CH2]C=C=CC#CC + [H]", "enthalpy_of_homolysis_kcal_per_mol": 89.5}

**CC(N)c1nn[nH]n1**

{"bond": "C-C", "radicals_formed": "[CH3] + N[CH]c1nn[nH]n1", "enthalpy_of_homolysis_kcal_per_mol": 72.4}
{"bond": "C-N", "radicals_formed": "C[CH]c1nn[nH]n1 + [NH2]", "enthalpy_of_homolysis_kcal_per_mol": 76.6}
{"bond": "C-C", "radicals_formed": "C[CH]N + [c]1nn[nH]n1", "enthalpy_of_homolysis_kcal_per_mol": 106.9}
{"bond": "C-H", "radicals_formed": "[CH2]C(N)c1nn[nH]n1 + [H]", "enthalpy_of_homolysis_kcal_per_mol": 102.9}
{"bond": "C-H", "radicals_formed": "C[C](N)c1nn[nH]n1 + [H]", "enthalpy_of_homolysis_kcal_per_mol": 79.7}
{"bond": "N-H", "radicals_formed": "CC([NH])c1nn[nH]n1 + [H]", "enthalpy_of_homolysis_kcal_per_mol": 101.6}
{"bond": "N-H", "radicals_formed": "CC(N)C1=N[N]N=N1 + [H]", "enthalpy_of_homolysis_kcal_per_mol": 108.5}

**CC(=O)c1cnc(C(=O)O)nc1**

{"bond": "C-C", "radicals_formed": "[CH3] + O=[C]c1cnc(C(=O)O)nc1", "enthalpy_of_homolysis_kcal_per_mol": 87.1}
{"bond": "C-C", "radicals_formed": "C[C]=O + O=C(O)c1nc[c]cn1", "enthalpy_of_homolysis_kcal_per_mol": 98.3}
{"bond": "C-C", "radicals_formed": "CC(=O)c1cn[c]nc1 + O=[C]O", "enthalpy_of_homolysis_kcal_per_mol": 98.4}
{"bond": "C-O", "radicals_formed": "CC(=O)c1cnc([C]=O)nc1 + [OH]", "enthalpy_of_homolysis_kcal_per_mol": 109.0}
{"bond": "C-H", "radicals_formed": "[CH2]C(=O)c1cnc(C(=O)O)nc1 + [H]", "enthalpy_of_homolysis_kcal_per_mol": 96.5}
{"bond": "C-H", "radicals_formed": "CC(=O)c1[c]nc(C(=O)O)nc1 + [H]", "enthalpy_of_homolysis_kcal_per_mol": 106.4}
{"bond": "O-H", "radicals_formed": "CC(=O)c1cnc(C([O])=O)nc1 + [H]", "enthalpy_of_homolysis_kcal_per_mol": 110.5}